Conformers of CS[C@H]1c2nccc(S)c2[C@@H]1NN, calculated (isolated molecules, atoms numbered as in the SMILES, hydrogens last, machine-learned potential, ±0.4 kJ/mol):

| conformer | shape | ΔE (kJ/mol) |
| --- | --- | --- |
| 1 | C1-S2-C3-C4 70°; C7-C8-S9-H20 -172°; C10-C11-N12-N13 -167°; C11-N12-N13-H23 31° | 0.0 |
| 2 | C1-S2-C3-C4 -39°; C7-C8-S9-H20 -172°; C10-C11-N12-N13 -167°; C11-N12-N13-H23 30° | 1.1 |
| 3 | C1-S2-C3-C4 72°; C7-C8-S9-H20 -170°; C10-C11-N12-N13 78°; C11-N12-N13-H23 85° | 1.7 |
| 4 | C1-S2-C3-C4 -40°; C7-C8-S9-H20 -179°; C10-C11-N12-N13 65°; C11-N12-N13-H23 145° | 4.2 |